Reaction energies, calculated (isolated molecules, 298.15 K, ±0.7 kcal/mol):

{"reaction": "CC(=O)O + O=CCC(=O)C(=O)O ⇌ O=C(O)C(=O)CC(=O)C(=O)O + C", "type": "reverse of the exchange of groups with methane", "delta_h_kcal_per_mol": -3.6}
{"reaction": "N#CC(O)(CC(=O)C(=O)O)C(=O)O ⇌ O=C(O)C(=O)CC(=O)C(=O)O + C#N", "type": "reverse of the addition of hydrogen cyanide to the carbonyl group", "delta_h_kcal_per_mol": 10.7}
{"reaction": "O=C(O)C(=O)CC(O)C(=O)O ⇌ O=C(O)C(=O)CC(=O)C(=O)O + [H][H]", "type": "reverse of the hydrogenation of the C=O bond", "delta_h_kcal_per_mol": 19.6}
{"reaction": "O=C(O)C(=O)CC(O)(O)C(=O)O ⇌ O=C(O)C(=O)CC(=O)C(=O)O + O", "type": "reverse of the hydration of the carbonyl group", "delta_h_kcal_per_mol": 8.7}
{"reaction": "COC(O)(CC(=O)C(=O)O)C(=O)O ⇌ O=C(O)C(=O)CC(=O)C(=O)O + CO", "type": "reverse of the addition of methanol to the carbonyl group", "delta_h_kcal_per_mol": 10.7}
{"reaction": "O=C(O)C(=O)C(Cl)C(=O)C(=O)O + Cl ⇌ O=C(O)C(=O)CC(=O)C(=O)O + ClCl", "type": "reverse of the chlorination of a saturated carbon", "delta_h_kcal_per_mol": 21.6}
{"reaction": "O=C(O)C(=O)CC(=NO)C(=O)O + O ⇌ O=C(O)C(=O)CC(=O)C(=O)O + NO", "type": "reverse of the oxime formation", "delta_h_kcal_per_mol": 12.4}
{"reaction": "COC(=O)C(=O)CC(=O)C(=O)O + O ⇌ O=C(O)C(=O)CC(=O)C(=O)O + CO", "type": "reverse of the esterification with methanol", "delta_h_kcal_per_mol": 3.8}
{"reaction": "CC1(C=CC(=O)OCC(F)F)CC=CCC1 ⇌ C=C(C)C=CC(=O)OCC(F)F + C=CC=C", "type": "reverse of the Diels-Alder reaction with 1,3-butadiene", "delta_h_kcal_per_mol": 34.4}
{"reaction": "C=C(C)C=CC(=O)O + OCC(F)F ⇌ C=C(C)C=CC(=O)OCC(F)F + O", "type": "reverse of the hydrolysis of the C(=O)-O bond", "delta_h_kcal_per_mol": -2.4}
{"reaction": "C=CC(=C)C + CC(=O)OCC(F)F ⇌ C=C(C)C=CC(=O)OCC(F)F + C", "type": "reverse of the exchange of groups with methane", "delta_h_kcal_per_mol": -5.9}
{"reaction": "C=CC + CC=CC(=O)OCC(F)F ⇌ C=C(C)C=CC(=O)OCC(F)F + C", "type": "reverse of the exchange of groups with methane", "delta_h_kcal_per_mol": -9.6}
{"reaction": "C=C(C)CC(Br)C(=O)OCC(F)F ⇌ C=C(C)C=CC(=O)OCC(F)F + Br", "type": "reverse of the addition of hydrogen bromide to the C=C bond", "delta_h_kcal_per_mol": 7.4}
{"reaction": "C=C(C)CCC(=O)OCC(F)F ⇌ C=C(C)C=CC(=O)OCC(F)F + [H][H]", "type": "reverse of the hydrogenation of the C=C bond", "delta_h_kcal_per_mol": 24.0}
{"reaction": "CC(C=CC(=O)OCC(F)F)CCl ⇌ C=C(C)C=CC(=O)OCC(F)F + Cl", "type": "reverse of the addition of hydrogen chloride to the C=C bond", "delta_h_kcal_per_mol": 8.2}
{"reaction": "C=C(C)C1CC=CCC1C(=O)OCC(F)F ⇌ C=C(C)C=CC(=O)OCC(F)F + C=CC=C", "type": "reverse of the Diels-Alder reaction with 1,3-butadiene", "delta_h_kcal_per_mol": 33.7}
{"reaction": "CC(O)CC(=O)NCC(N)=O ⇌ C=CCC(=O)NCC(N)=O + O", "type": "reverse of the addition of water to the C=C bond", "delta_h_kcal_per_mol": 15.0}
{"reaction": "C=CCC(=O)NCC(=O)O + N ⇌ C=CCC(=O)NCC(N)=O + O", "type": "reverse of the hydrolysis of the C(=O)-N bond", "delta_h_kcal_per_mol": -3.4}
{"reaction": "CCCC(=O)NCC(N)=O ⇌ C=CCC(=O)NCC(N)=O + [H][H]", "type": "reverse of the hydrogenation of the C=C bond", "delta_h_kcal_per_mol": 30.5}
{"reaction": "C=C + CCC(=O)NCC(N)=O ⇌ C=CCC(=O)NCC(N)=O + C", "type": "reverse of the exchange of groups with methane", "delta_h_kcal_per_mol": -5.3}
{"reaction": "C=CCC + NC(=O)CNC=O ⇌ C=CCC(=O)NCC(N)=O + C", "type": "reverse of the exchange of groups with methane", "delta_h_kcal_per_mol": -9.5}
{"reaction": "C=CCC(=O)O + NCC(N)=O ⇌ C=CCC(=O)NCC(N)=O + O", "type": "reverse of the hydrolysis of the C(=O)-N bond", "delta_h_kcal_per_mol": -7.0}
{"reaction": "CC(Br)CC(=O)NCC(N)=O ⇌ C=CCC(=O)NCC(N)=O + Br", "type": "reverse of the addition of hydrogen bromide to the C=C bond", "delta_h_kcal_per_mol": 19.6}
{"reaction": "NC(=O)CNC(=O)CC(Br)CBr ⇌ C=CCC(=O)NCC(N)=O + BrBr", "type": "reverse of the addition of bromine to the C=C bond", "delta_h_kcal_per_mol": 29.5}